**Reaction enthalpies from bond strengths, computed (gas phase, 298.15 K, bond dissociation enthalpies in kJ/mol, ±1.9 kJ/mol)**

CSSCC(F)F + CCl -> CCSSCC(F)F + Cl
Broken: C-H in CSSCC(F)F 400.1, C-Cl in CCl 349.7
Formed: C-C in CCSSCC(F)F 355.4, H-Cl in Cl 431.1
ΔH = 749.8 - 786.5 = -36.7 kJ/mol

CSSCCC#N + [H][H] -> CS + N#CCCS
Broken: S-S in CSSCCC#N 274.4, H-H in [H][H] 435.4
Formed: S-H in CS 360.3, S-H in N#CCCS 367.6
ΔH = 709.8 - 727.9 = -18.1 kJ/mol